Computed conformers (isolated molecules, atoms numbered as in the SMILES, hydrogens last, from a machine-learned potential, ±0.1 kcal/mol):

CO[C@H]1C[C@@H]2CCCCC[C@]2(N)[C@@H](C(=O)Cc2nnno2)C1:

conformer: shape | ΔE (kcal/mol)
1: C1-O2-C3-C4 62°; C10-C11-N12-H40 58°; C11-C13-C14-O15 3°; C13-C14-C16-C17 -102°; C14-C16-C17-N18 115°; O2 on C3 axial; C6 on C5 equatorial; C10 on C11 axial; N12 on C11 equatorial; C14 on C13 axial; hydrogen bond N12-H···O15 2.12 Å | 0.00
2: C1-O2-C3-C4 64°; C10-C11-N12-H40 58°; C11-C13-C14-O15 2°; C13-C14-C16-C17 -104°; C14-C16-C17-N18 -75°; O2 on C3 axial; C6 on C5 equatorial; C10 on C11 axial; N12 on C11 equatorial; C14 on C13 axial; hydrogen bond N12-H···O15 2.11 Å | 1.38
3: C1-O2-C3-C4 168°; C10-C11-N12-H40 160°; C11-C13-C14-O15 -100°; C13-C14-C16-C17 -175°; C14-C16-C17-N18 -105°; O2 on C3 equatorial; C6 on C5 axial; C10 on C11 equatorial; N12 on C11 axial; C14 on C13 equatorial | 1.66
4: C1-O2-C3-C4 167°; C10-C11-N12-H40 -68°; C11-C13-C14-O15 64°; C13-C14-C16-C17 -45°; C14-C16-C17-N18 111°; O2 on C3 equatorial; C6 on C5 axial; C10 on C11 equatorial; N12 on C11 axial; C14 on C13 equatorial; hydrogen bond N12-H···O15 2.27 Å | 1.98
5: C1-O2-C3-C4 70°; C10-C11-N12-H40 63°; C11-C13-C14-O15 16°; C13-C14-C16-C17 148°; C14-C16-C17-N18 -87°; O2 on C3 equatorial; C6 on C5 axial; C10 on C11 equatorial; N12 on C11 axial; C14 on C13 equatorial; hydrogen bond N12-H···O15 2.26 Å | 2.75

CO[C@H]1C[C@H]2CCNC[C@H]2CO1:

1: C1-O2-C3-C4 172°; O2 on C3 axial; C6 on C5 axial; C9 on C10 equatorial; C4 on C5 equatorial; C11 on C10 axial | 0.00
2: C1-O2-C3-C4 80°; O2 on C3 axial; C6 on C5 axial; C9 on C10 equatorial; C4 on C5 equatorial; C11 on C10 axial | 3.62
3: C1-O2-C3-C4 173° | 6.16
4: C1-O2-C3-C4 175° | 6.56
5: C1-O2-C3-C4 172° | 6.61

CO[C@H]1C[C@H]2CCNC[C@@H]2CO1:

1: C1-O2-C3-C4 175°; O2 on C3 equatorial; C6 on C5 equatorial; C9 on C10 equatorial; C4 on C5 equatorial; C11 on C10 equatorial | 0.00
2: C1-O2-C3-C4 174°; O2 on C3 equatorial; C6 on C5 equatorial; C9 on C10 equatorial; C4 on C5 equatorial; C11 on C10 equatorial | 0.51
3: C1-O2-C3-C4 -60°; O2 on C3 equatorial; C6 on C5 equatorial; C9 on C10 equatorial; C4 on C5 equatorial; C11 on C10 equatorial | 2.31
4: C1-O2-C3-C4 -60°; O2 on C3 equatorial; C6 on C5 equatorial; C9 on C10 equatorial; C4 on C5 equatorial; C11 on C10 equatorial | 2.92
5: C1-O2-C3-C4 88°; O2 on C3 equatorial; C6 on C5 equatorial; C9 on C10 equatorial; C4 on C5 equatorial; C11 on C10 equatorial | 4.04

CO[C@H]1C[C@@H]2CCNC[C@@H]2CO1:

conformer: shape; ΔE (kcal/mol)
1: C1-O2-C3-C4 173°; 0.00
2: C1-O2-C3-C4 176°; 1.44
3: C1-O2-C3-C4 176°; 2.20
4: C1-O2-C3-C4 175°; 2.65
5: C1-O2-C3-C4 81°; 3.37